# Enthalpies of homolysis, computed (isolated molecules, 298.15 K, machine-learned potential, ±0.02 eV)

## O=C(OCO)c1cccc(Cl)c1

bond: radicals formed; enthalpy of homolysis (eV)
- C-H: O=C(OCO)c1[c]c(Cl)ccc1 + [H]; 5.015
- C-H: O=C(OCO)c1[c]ccc(Cl)c1 + [H]; 4.971
- C-H: O=C(OCO)c1cc[c]c(Cl)c1 + [H]; 4.971
- C-H: O=C(OCO)c1c[c]cc(Cl)c1 + [H]; 4.913
- C-C: O=[C]OCO + Clc1c[c]ccc1; 4.690
- O-H: [O]COC(=O)c1cccc(Cl)c1 + [H]; 4.666
- C-O: [CH2]OC(=O)c1cccc(Cl)c1 + [OH]; 4.358
- C-O: O=[C]c1cccc(Cl)c1 + [O]CO; 4.326
- C-H: O=C(O[CH]O)c1cccc(Cl)c1 + [H]; 4.252
- C-Cl: O=C(OCO)c1c[c]ccc1 + [Cl]; 4.188
- C-O: [O]C(=O)c1cccc(Cl)c1 + [CH2]O; 4.058

## C[Si](C)(C)NC(=S)NN

- N-Si: C[Si](C)C + [NH]C(=S)NN; 4.562
- C-N: C[Si](C)(C)[NH] + NN[C]=S; 4.405
- C-H: [CH2][Si](C)(C)NC(=S)NN + [H]; 4.388
- N-H: C[Si](C)(C)[N]C(=S)NN + [H]; 4.284
- C-Si: [CH3] + C[Si](C)NC(=S)NN; 4.063
- N-H: C[Si](C)(C)NC(=S)N[NH] + [H]; 3.513
- N-H: C[Si](C)(C)NC(=S)[N]N + [H]; 3.357
- C-N: C[Si](C)(C)N[C]=S + [NH]N; 3.335
- N-N: C[Si](C)(C)NC([NH])=S + [NH2]; 2.720

## Nc1csc([N+](=O)[O-])n1

- C-H: Nc1[c]sc([N+](=O)[O-])n1 + [H]; 5.161
- C-N: [NH2] + O=[N+]([O-])c1n[c]cs1; 4.720
- N-H: [NH]c1csc([N+](=O)[O-])n1 + [H]; 3.966
- C-N: Nc1cs[c]n1 + O=[N+][O-]; 2.889

## C#COCc1nnsn1

- C-H: [C]#COCc1nnsn1 + [H]; 5.491
- C-O: [C]#C + [O]Cc1nnsn1; 4.897
- C-C: C#CO[CH2] + [c]1nnsn1; 4.586
- C-H: C#CO[CH]c1nnsn1 + [H]; 3.832
- C-O: C#C[O] + [CH2]c1nnsn1; 1.649

## CS(=O)(=O)C1CCCC1Cc1ccccc1

- C-H: CS(=O)(=O)C1CCCC1Cc1cc[c]cc1 + [H]; 4.906
- C-H: CS(=O)(=O)C1CCCC1Cc1c[c]ccc1 + [H]; 4.887
- C-H: CS(=O)(=O)C1CCCC1Cc1[c]cccc1 + [H]; 4.881
- C-C: [CH2]C1CCCC1S(C)(=O)=O + [c]1ccccc1; 4.529
- C-H: [CH2]S(=O)(=O)C1CCCC1Cc1ccccc1 + [H]; 4.513
- C-H: CS(=O)(=O)C1C[CH]CC1Cc1ccccc1 + [H]; 4.278
- C-H: CS(=O)(=O)C1[CH]CCC1Cc1ccccc1 + [H]; 4.246
- C-H: CS(=O)(=O)C1CC[CH]C1Cc1ccccc1 + [H]; 4.235
- C-H: CS(=O)(=O)[C]1CCCC1Cc1ccccc1 + [H]; 4.233
- C-H: CS(=O)(=O)C1CCC[C]1Cc1ccccc1 + [H]; 4.110
- C-H: CS(=O)(=O)C1CCCC1[CH]c1ccccc1 + [H]; 3.837
- C-C: CS(=O)(=O)C1[CH]CCC1 + [CH2]c1ccccc1; 3.330
- C-S: C[S](=O)=O + [CH]1CCCC1Cc1ccccc1; 3.165
- C-S: [CH3] + O=[S](=O)C1CCCC1Cc1ccccc1; 3.123

## C=C(C)c1ccc([SiH3])[nH]1

- C-C: C=[C]C + [SiH3]c1cc[c][nH]1; 5.310
- C-H: C=C(C)c1[c]cc([SiH3])[nH]1 + [H]; 5.156
- C-H: C=C(C)c1c[c]c([SiH3])[nH]1 + [H]; 5.149
- C-H: [CH]=C(C)c1ccc([SiH3])[nH]1 + [H]; 4.828
- C-Si: C=C(C)c1cc[c][nH]1 + [SiH3]; 4.645
- C-C: C=[C]c1ccc([SiH3])[nH]1 + [CH3]; 4.119
- N-H: C=C(C)C1=CC=C([SiH3])[N]1 + [H]; 3.948
- C-H: [CH2]C(=C)c1ccc([SiH3])[nH]1 + [H]; 3.894
- Si-H: C=C(C)c1ccc([SiH2])[nH]1 + [H]; 3.871

## C=CC(F)CC(C=C)OC(F)(F)F

- C-F: C=CC(F)CC(C=C)O[C](F)F + [F]; 5.545
- C-H: [CH]=CC(CC(F)C=C)OC(F)(F)F + [H]; 4.858
- C-H: [CH]=CC(F)CC(C=C)OC(F)(F)F + [H]; 4.845
- C-H: C=[C]C(F)CC(C=C)OC(F)(F)F + [H]; 4.777
- C-H: C=[C]C(CC(F)C=C)OC(F)(F)F + [H]; 4.757
- C-O: C=CC([O])CC(F)C=C + F[C](F)F; 4.557
- C-H: C=CC(F)[CH]C(C=C)OC(F)(F)F + [H]; 4.440
- C-C: [CH]=C + C=CC(C[CH]F)OC(F)(F)F; 4.423
- C-C: C=CC(F)C[CH]OC(F)(F)F + [CH]=C; 4.344
- C-F: C=C[CH]CC(C=C)OC(F)(F)F + [F]; 4.337
- C-H: C=C[C](CC(F)C=C)OC(F)(F)F + [H]; 3.719
- C-O: C=C[CH]CC(F)C=C + [O]C(F)(F)F; 3.711
- C-H: C=C[C](F)CC(C=C)OC(F)(F)F + [H]; 3.643
- C-C: C=C[CH]F + [CH2]C(C=C)OC(F)(F)F; 3.401
- C-C: [CH2]C(F)C=C + C=C[CH]OC(F)(F)F; 3.325

## COC(=O)N1CCC(Br)CC1=O

- C-H: [CH2]OC(=O)N1CCC(Br)CC1=O + [H]; 4.327
- C-N: CO[C]=O + O=C1CC(Br)CC[N]1; 4.230
- C-H: COC(=O)N1CC[C](Br)CC1=O + [H]; 4.230
- C-H: COC(=O)N1C[CH]C(Br)CC1=O + [H]; 4.210
- C-O: C[O] + O=[C]N1CCC(Br)CC1=O; 4.172
- C-H: COC(=O)N1[CH]CC(Br)CC1=O + [H]; 4.102
- C-H: COC(=O)N1CCC(Br)[CH]C1=O + [H]; 3.974
- C-O: [CH3] + [O]C(=O)N1CCC(Br)CC1=O; 3.598
- C-Br: COC(=O)N1CC[CH]CC1=O + [Br]; 2.989